# Reaction thermochemistry, computed (gas phase, 298.15 K, from a machine-learned potential, ±0.6 kcal/mol)

| reaction | reaction enthalpy (kcal/mol) | Gibbs energy of reaction (kcal/mol) |
| --- | --- | --- |
| COC(C)N=[N+]=[N-] + [H][H] → COC(C)N + N#N | -76.8 | -78.6 |
| COC(C)N=[N+]=[N-] + ClCl → COC(C)(Cl)N=[N+]=[N-] + Cl | -32.3 | -31.4 |
| CCOCc1ncon1 + O[N+](=O)[O-] → CCOCc1noc([N+](=O)[O-])n1 + O | -15.2 | -13.9 |
| CCOCc1ncon1 + ClCl → CCOC(Cl)c1ncon1 + Cl | -30.4 | -29.7 |
| O=[N+]([O-])c1onnc1F + 3 [H][H] → Nc1onnc1F + 2 O | -126.8 | -123.5 |